Computed bond lengths and angles (isolated molecules, atoms numbered as in the SMILES, hydrogens last)

C=CO[C@@H](C=C)/C=C/Br:

bond: length (Å)
- C1=C2: 1.332
- C2-O3: 1.358
- O3-C4: 1.420
- C4-C5: 1.503
- C5=C6: 1.330
- C4-C7: 1.503
- C7=C8: 1.326
- C8-Br9: 1.883

angle: value (degrees)
- C1-C2-O3: 128.5
- C2-O3-C4: 117.4
- O3-C4-C5: 111.4
- O3-C4-C7: 107.9
- C5-C4-C7: 109.7
- C4-C5-C6: 123.7
- C4-C7-C8: 123.4
- C7-C8-Br9: 122.0

C=CO[C@@H](C=C)/C=C\Br:

bond: length (Å)
- C1=C2: 1.333
- C2-O3: 1.358
- O3-C4: 1.418
- C4-C5: 1.501
- C5=C6: 1.330
- C4-C7: 1.503
- C7=C8: 1.327
- C8-Br9: 1.887

angle: value (degrees)
- C1-C2-O3: 128.3
- C2-O3-C4: 116.8
- O3-C4-C5: 108.6
- O3-C4-C7: 110.2
- C5-C4-C7: 109.4
- C4-C5-C6: 124.8
- C4-C7-C8: 127.0
- C7-C8-Br9: 123.7